**Proton affinities (computed, gas phase, 298.15 K, ±3 kJ/mol)**

C=CCNS(=O)(=O)c1cccc(Cl)c1

ion formed	atom	proton affinity (kJ/mol)
C=CCNS(=O)(=[OH+])c1cccc(Cl)c1	O	821

C=CCNS(=O)(=O)c1cccc(F)c1

ion formed	atom	proton affinity (kJ/mol)
C=CCNS(=O)(=[OH+])c1cccc(F)c1	O	815

C=CCNS(=O)(=O)c1cccc(N(C)C)c1

ion formed	atom	proton affinity (kJ/mol)
C=CCNS(=O)(=O)c1cccc([NH+](C)C)c1	N	919
C=CCNS(=O)(=[OH+])c1cccc(N(C)C)c1	O	857

C=CCNS(=O)(=O)c1cccc(NC(C)=O)c1

ion formed	atom	proton affinity (kJ/mol)
C=CCNS(=O)(=O)c1cccc(NC(C)=[OH+])c1	O	869
C=CCNS(=O)(=[OH+])c1cccc(NC(C)=O)c1	O	850

C=CCNS(=O)(=O)c1cccc(OC)c1

ion formed	atom	proton affinity (kJ/mol)
C=CCNS(=O)(=[OH+])c1cccc(OC)c1	O	840
C=CCNS(=O)(=O)c1cccc([OH+]C)c1	O	762

C=CCNS(=O)(=O)c1cccc(S)c1

ion formed	atom	proton affinity (kJ/mol)
C=CCNS(=O)(=[OH+])c1cccc(S)c1	O	831
C=CCNS(=O)(=O)c1cccc([SH2+])c1	S	769

C=CCNS(=O)(=O)c1cccc([N+](=O)[O-])c1

ion formed	atom	proton affinity (kJ/mol)
C=CCNS(=O)(=[OH+])c1cccc([N+](=O)[O-])c1	O	803

C=Cc1cccc(S(=O)(=O)NCC#N)c1

ion formed	atom	proton affinity (kJ/mol)
C=Cc1cccc(S(=O)(=[OH+])NCC#N)c1	O	804
C=Cc1cccc(S(=O)(=O)NCC#[NH+])c1	N	776